**Enthalpies of homolysis, calculated (gas phase, 298.15 K, ±0.5 kcal/mol)**

**CC(=O)Nc1ccc(CN)o1**

| bond | radicals formed | enthalpy of homolysis (kcal/mol) |
| --- | --- | --- |
| C-N | [CH2]c1ccc(NC(C)=O)o1 + [NH2] | 68.6 |
| C-N | C[C]=O + [NH]c1ccc(CN)o1 | 70.5 |
| C-H | CC(=O)Nc1ccc([CH]N)o1 + [H] | 79.1 |
| N-H | CC(=O)[N]c1ccc(CN)o1 + [H] | 84.2 |
| C-C | [CH3] + NCc1ccc(N[C]=O)o1 | 89.3 |
| C-H | [CH2]C(=O)Nc1ccc(CN)o1 + [H] | 97.5 |
| N-H | CC(=O)Nc1ccc(C[NH])o1 + [H] | 101.2 |
| C-C | CC(=O)Nc1cc[c]o1 + [CH2]N | 105.5 |
| C-N | CC([NH])=O + NCc1cc[c]o1 | 117.1 |
| C-H | CC(=O)Nc1c[c]c(CN)o1 + [H] | 119.6 |
| C-H | CC(=O)Nc1[c]cc(CN)o1 + [H] | 121.5 |

**C=CC(CC1CC1)(OC)OC**

| bond | radicals formed | enthalpy of homolysis (kcal/mol) |
| --- | --- | --- |
| C-C | C=C[C](OC)OC + [CH2]C1CC1 | 73.3 |
| C-O | C=C[C](CC1CC1)OC + C[O] | 76.4 |
| C-O | C=CC([O])(CC1CC1)OC + [CH3] | 83.5 |
| C-H | [CH2]OC(C=C)(CC1CC1)OC + [H] | 96.3 |
| C-H | C=CC([CH]C1CC1)(OC)OC + [H] | 96.6 |
| C-C | [CH]=C + CO[C](CC1CC1)OC | 98.1 |
| C-C | [CH2]C(C=C)(OC)OC + [CH]1CC1 | 99.5 |
| C-H | C=CC(C[C]1CC1)(OC)OC + [H] | 106.5 |
| C-H | C=CC(CC1[CH]C1)(OC)OC + [H] | 108.9 |
| C-H | C=[C]C(CC1CC1)(OC)OC + [H] | 110.4 |
| C-H | [CH]=CC(CC1CC1)(OC)OC + [H] | 111.7 |

**CC(=O)ONCCC#N**

| bond | radicals formed | enthalpy of homolysis (kcal/mol) |
| --- | --- | --- |
| N-O | CC([O])=O + N#CCC[NH] | 56.9 |
| C-O | C[C]=O + N#CCCN[O] | 69.8 |
| C-N | CC(=O)O[NH] + [CH2]CC#N | 76.5 |
| C-C | [CH2]NOC(C)=O + [CH2]C#N | 79.6 |
| N-H | CC(=O)O[N]CCC#N + [H] | 89.7 |
| C-H | CC(=O)ONC[CH]C#N + [H] | 93.2 |
| C-H | CC(=O)ON[CH]CC#N + [H] | 95.7 |
| C-C | [CH3] + N#CCCNO[C]=O | 95.8 |
| C-H | [CH2]C(=O)ONCCC#N + [H] | 99.1 |
| C-C | [CH2]CNOC(C)=O + [C]#N | 121.4 |